## Bond lengths and angles, computed (gas phase, atoms numbered as in the SMILES, hydrogens last)

### C#C[C@H]1c2ncccc2N[C@H]1[C@@](F)(/C=N\O)Sc1ccccc1

bond: length (Å)
C1#C2: 1.204
C2-C3: 1.455
C3-C4: 1.516
C4:N5: 1.315
N5:C6: 1.346
C6:C7: 1.388
C7:C8: 1.396
C8:C9: 1.382
C9-N10: 1.394
N10-C11: 1.470
C11-C12: 1.540
C12-F13: 1.389
C12-C14: 1.507
C14=N15: 1.273
N15-O16: 1.401
C12-S17: 1.828
S17-C18: 1.770
C18:C19: 1.395
C19:C20: 1.390
C20:C21: 1.392
C21:C22: 1.391
C22:C23: 1.390
C11-C3: 1.560
C23:C18: 1.394
C9:C4: 1.395
C1-H24: 1.062
C3-H25: 1.095
C6-H26: 1.081
C7-H27: 1.080
C8-H28: 1.081
N10-H29: 1.009
C11-H30: 1.085
C14-H31: 1.081
O16-H32: 0.960
C19-H33: 1.080
C20-H34: 1.081
C21-H35: 1.081
C22-H36: 1.081
C23-H37: 1.081

angle: value (degrees)
C1-C2-C3: 177.2
C2-C3-C4: 114.8
C2-C3-C11: 117.7
C4-C3-C11: 102.3
C3-C4-N5: 126.3
C3-C4-C9: 108.1
N5-C4-C9: 125.6
C4-N5-C6: 115.5
N5-C6-C7: 123.4
C6-C7-C8: 120.3
C7-C8-C9: 116.3
C8-C9-N10: 130.4
C8-C9-C4: 119.0
N10-C9-C4: 110.6

### C#C[C@H]1c2ncccc2N[C@@H]1[C@](F)(/C=N/O)Sc1ccccc1

bond: length (Å)
C1#C2: 1.205
C2-C3: 1.462
C3-C4: 1.516
C4:N5: 1.319
N5:C6: 1.343
C6:C7: 1.391
C7:C8: 1.393
C8:C9: 1.385
C9-N10: 1.392
N10-C11: 1.466
C11-C12: 1.541
C12-F13: 1.386
C12-C14: 1.500
C14=N15: 1.272
N15-O16: 1.394
C12-S17: 1.815
S17-C18: 1.773
C18:C19: 1.396
C19:C20: 1.389
C20:C21: 1.392
C21:C22: 1.390
C22:C23: 1.390
C11-C3: 1.550
C23:C18: 1.394
C9:C4: 1.396
C1-H24: 1.061
C3-H25: 1.091
C6-H26: 1.081
C7-H27: 1.080
C8-H28: 1.081
N10-H29: 1.009
C11-H30: 1.087
C14-H31: 1.086
O16-H32: 0.960
C19-H33: 1.080
C20-H34: 1.081
C21-H35: 1.081
C22-H36: 1.081
C23-H37: 1.081

angle: value (degrees)
C1-C2-C3: 179.1
C2-C3-C4: 111.7
C2-C3-C11: 111.8
C4-C3-C11: 101.6
C3-C4-N5: 125.7
C3-C4-C9: 108.7
N5-C4-C9: 125.6
C4-N5-C6: 115.6
N5-C6-C7: 123.3
C6-C7-C8: 120.3
C7-C8-C9: 116.4
C8-C9-N10: 130.4
C8-C9-C4: 118.8
N10-C9-C4: 110.8

### C=C[C@H](S/C=C/CCl)c1ccc(OC)cc1

bond: length (Å)
C1=C2: 1.333
C2-C3: 1.495
C3-S4: 1.837
S4-C5: 1.746
C5=C6: 1.336
C6-C7: 1.485
C7-Cl8: 1.800
C3-C9: 1.507
C9:C10: 1.399
C10:C11: 1.382
C11:C12: 1.397
C12-O13: 1.358
O13-C14: 1.414
C12:C15: 1.390
C15:C16: 1.395
C16:C9: 1.387
C1-H17: 1.083
C1-H18: 1.080
C2-H19: 1.084
C3-H20: 1.090
C5-H21: 1.085
C6-H22: 1.083
C7-H23: 1.086
C7-H24: 1.086
C10-H25: 1.082
C11-H26: 1.080
C14-H27: 1.085
C14-H28: 1.091
C14-H29: 1.091
C15-H30: 1.079
C16-H31: 1.082

angle: value (degrees)
C1-C2-C3: 123.5
C2-C3-S4: 110.7
C2-C3-C9: 112.8
S4-C3-C9: 106.9
C3-S4-C5: 100.5
S4-C5-C6: 123.1
C5-C6-C7: 121.7
C6-C7-Cl8: 110.8
C3-C9-C10: 121.2
C3-C9-C16: 120.4
C10-C9-C16: 118.4
C9-C10-C11: 120.9
C10-C11-C12: 120.1
C11-C12-O13: 115.7

### C=C[C@H](S/C=C\CCl)c1ccc(OC)cc1

bond: length (Å)
C1=C2: 1.333
C2-C3: 1.495
C3-S4: 1.839
S4-C5: 1.750
C5=C6: 1.338
C6-C7: 1.486
C7-Cl8: 1.797
C3-C9: 1.506
C9:C10: 1.387
C10:C11: 1.395
C11:C12: 1.391
C12-O13: 1.358
O13-C14: 1.414
C12:C15: 1.397
C15:C16: 1.382
C16:C9: 1.399
C1-H17: 1.083
C1-H18: 1.080
C2-H19: 1.084
C3-H20: 1.090
C5-H21: 1.083
C6-H22: 1.082
C7-H23: 1.086
C7-H24: 1.086
C10-H25: 1.082
C11-H26: 1.079
C14-H27: 1.091
C14-H28: 1.084
C14-H29: 1.091
C15-H30: 1.080
C16-H31: 1.082

angle: value (degrees)
C1-C2-C3: 123.4
C2-C3-S4: 110.6
C2-C3-C9: 113.3
S4-C3-C9: 106.7
C3-S4-C5: 100.1
S4-C5-C6: 124.2
C5-C6-C7: 124.5
C6-C7-Cl8: 110.1
C3-C9-C10: 120.3
C3-C9-C16: 121.3
C10-C9-C16: 118.4
C9-C10-C11: 121.5
C10-C11-C12: 119.4
C11-C12-O13: 124.5

### C[Si](C)(C)c1[nH]nc2c1[C@H](C(N)=O)C[C@H](N(N)CN)C[C@@H]2C=O

bond: length (Å)
C1-Si2: 1.869
Si2-C3: 1.861
Si2-C4: 1.865
Si2-C5: 1.878
C5:N6: 1.361
N6:N7: 1.339
N7:C8: 1.332
C8:C9: 1.415
C9-C10: 1.501
C10-C11: 1.527
C11-N12: 1.356
C11=O13: 1.220
C10-C14: 1.535
C14-C15: 1.529
C15-N16: 1.472
N16-N17: 1.429
N16-C18: 1.453
C18-N19: 1.461
C15-C20: 1.534
C20-C21: 1.535
C21-C22: 1.514
C22=O23: 1.206
C9:C5: 1.395
C21-C8: 1.500
C1-H24: 1.090
C1-H25: 1.092
C1-H26: 1.091
C3-H27: 1.091
C3-H28: 1.092
C3-H29: 1.090
C4-H30: 1.090
C4-H31: 1.091
C4-H32: 1.091
N6-H33: 1.004
C10-H34: 1.092
N12-H35: 1.004
N12-H36: 1.005
C14-H37: 1.091
C14-H38: 1.088
C15-H39: 1.100
N17-H40: 1.018
N17-H41: 1.013
C18-H42: 1.087
C18-H43: 1.090
N19-H44: 1.010
N19-H45: 1.011
C20-H46: 1.094
C20-H47: 1.091
C21-H48: 1.092
C22-H49: 1.104

angle: value (degrees)
C1-Si2-C3: 110.4
C1-Si2-C4: 109.5
C1-Si2-C5: 106.5
C3-Si2-C4: 110.6
C3-Si2-C5: 110.4
C4-Si2-C5: 109.4
Si2-C5-N6: 121.2
Si2-C5-C9: 134.3
N6-C5-C9: 104.5
C5-N6-N7: 114.5
N6-N7-C8: 104.4
N7-C8-C9: 111.3
N7-C8-C21: 119.4
C9-C8-C21: 129.2